# Deprotonation enthalpies, computed (isolated molecules, 298.15 K, machine-learned potential, ±2 kJ/mol)

## OCCn1cnnn1

| ion formed | atom | deprotonation enthalpy (kJ/mol) |
| --- | --- | --- |
| [O-]CCn1cnnn1 | O | 1476 |

## OCCn1ncc(F)n1

| ion formed | atom | deprotonation enthalpy (kJ/mol) |
| --- | --- | --- |
| [O-]CCn1ncc(F)n1 | O | 1531 |

## OCN(O)c1nnno1

| ion formed | atom | deprotonation enthalpy (kJ/mol) |
| --- | --- | --- |
| [O-]N(CO)c1nnno1 | O | 1388 |
| [O-]CN(O)c1nnno1 | O | 1404 |